Conformers of COCCOC(=O)Cc1ccc(N)cc1, calculated (gas phase, atoms numbered as in the SMILES, hydrogens last, from a machine-learned potential, ±0.004 eV)

| conformer | shape | energy above the lowest (eV) |
| --- | --- | --- |
| 1 | C1-O2-C3-C4 -163°; O2-C3-C4-O5 66°; C3-C4-O5-C6 77°; C4-O5-C6-O7 12°; O5-C6-C8-C9 80° | 0.000 |
| 2 | C1-O2-C3-C4 -171°; O2-C3-C4-O5 67°; C3-C4-O5-C6 80°; C4-O5-C6-O7 9°; O5-C6-C8-C9 87° | 0.004 |
| 3 | C1-O2-C3-C4 -78°; O2-C3-C4-O5 79°; C3-C4-O5-C6 -166°; C4-O5-C6-O7 -3°; O5-C6-C8-C9 -58° | 0.049 |
| 4 | C1-O2-C3-C4 176°; O2-C3-C4-O5 175°; C3-C4-O5-C6 81°; C4-O5-C6-O7 4°; O5-C6-C8-C9 80° | 0.051 |
| 5 | C1-O2-C3-C4 176°; O2-C3-C4-O5 175°; C3-C4-O5-C6 81°; C4-O5-C6-O7 4°; O5-C6-C8-C9 81° | 0.053 |